Reaction thermochemistry (calculated, gas phase, 298.15 K, from a machine-learned potential, ±0.7 kcal/mol)

reaction	type	reaction enthalpy (kcal/mol)
O=[N+]([O-])c1cc(C2COOO2)ccn1 + water, O ⇌ c1cc(C2COOO2)ccn1 + nitric acid, O[N+](=O)[O-]	reverse of the nitration of the aromatic ring with nitric acid	28.1
O=[N+]([O-])c1cnccc1C1COOO1 + water, O ⇌ c1cc(C2COOO2)ccn1 + nitric acid, O[N+](=O)[O-]	reverse of the nitration of the aromatic ring with nitric acid	27.1
ClC1OOOC1c1ccncc1 + hydrogen chloride, Cl ⇌ c1cc(C2COOO2)ccn1 + chlorine, ClCl	reverse of the chlorination of a saturated carbon	30.7
Clc1cc(C2COOO2)ccn1 + hydrogen chloride, Cl ⇌ c1cc(C2COOO2)ccn1 + chlorine, ClCl	reverse of the chlorination of the aromatic ring	30.5
Clc1cnccc1C1COOO1 + hydrogen chloride, Cl ⇌ c1cc(C2COOO2)ccn1 + chlorine, ClCl	reverse of the chlorination of the aromatic ring	28.7
ClC1(c2ccncc2)COOO1 + hydrogen chloride, Cl ⇌ c1cc(C2COOO2)ccn1 + chlorine, ClCl	reverse of the chlorination of a saturated carbon	29.8